**Electron affinities of radicals (calculated, gas phase, 298.15 K, from a machine-learned potential, ±2 kJ/mol)**

radical,anion,electron affinity (kJ/mol)
[CH2]S(=O)(=O)c1cncc(CO)c1,[CH2-]S(=O)(=O)c1cncc(CO)c1,259
CS(=O)(=O)c1cncc(C[O])c1,CS(=O)(=O)c1cncc(C[O-])c1,270